Conformers (calculated, gas phase, atoms numbered as in the SMILES, hydrogens last, ±0.1 kcal/mol)

COCCC(=O)O/N=C/c1ccc([N+](=O)[O-])cc1:

conformer,shape,relative energy (kcal/mol)
1,C1-O2-C3-C4 180°; O2-C3-C4-C5 -179°; C3-C4-C5-O6 -2°; C4-C5-O7-N8 -179°; C5-O7-N8-C9 -180°,0.00
2,C1-O2-C3-C4 -172°; O2-C3-C4-C5 74°; C3-C4-C5-O6 13°; C4-C5-O7-N8 -3°; C5-O7-N8-C9 179°,0.85
3,C1-O2-C3-C4 178°; O2-C3-C4-C5 178°; C3-C4-C5-O6 98°; C4-C5-O7-N8 1°; C5-O7-N8-C9 -177°,1.54
4,C1-O2-C3-C4 78°; O2-C3-C4-C5 177°; C3-C4-C5-O6 12°; C4-C5-O7-N8 -177°; C5-O7-N8-C9 -177°,1.59

COCCC(=O)O/N=C\c1ccc([N+](=O)[O-])cc1:

conformer,shape,relative energy (kcal/mol)
1,C1-O2-C3-C4 -176°; O2-C3-C4-C5 63°; C3-C4-C5-O6 71°; C4-C5-O7-N8 -177°; C5-O7-N8-C9 -154°,0.00
2,C1-O2-C3-C4 -180°; O2-C3-C4-C5 180°; C3-C4-C5-O6 1°; C4-C5-O7-N8 -1°; C5-O7-N8-C9 178°,0.54

COc1ccc(/C=N\OC(=O)CC(F)(F)F)cc1:

conformer,shape,relative energy (kcal/mol)
1,C1-O2-C3-C4 -180°; C5-C6-C7-N8 179°; C7-N8-O9-C10 -178°; N8-O9-C10-O11 -179°; O9-C10-C12-C13 179°,0.00
2,C1-O2-C3-C4 180°; C5-C6-C7-N8 1°; C7-N8-O9-C10 178°; N8-O9-C10-O11 180°; O9-C10-C12-C13 -179°,0.21
3,C1-O2-C3-C4 -1°; C5-C6-C7-N8 0°; C7-N8-O9-C10 174°; N8-O9-C10-O11 176°; O9-C10-C12-C13 -90°,1.07
4,C1-O2-C3-C4 -2°; C5-C6-C7-N8 12°; C7-N8-O9-C10 -175°; N8-O9-C10-O11 2°; O9-C10-C12-C13 -79°,1.08
5,C1-O2-C3-C4 0°; C5-C6-C7-N8 -165°; C7-N8-O9-C10 -179°; N8-O9-C10-O11 1°; O9-C10-C12-C13 -77°,1.16

COc1ccc(/C=N/OC(=O)CC(F)F)cc1:

conformer,shape,relative energy (kcal/mol)
1,C1-O2-C3-C4 0°; C5-C6-C7-N8 178°; C7-N8-O9-C10 179°; N8-O9-C10-O11 1°; O9-C10-C12-C13 -151°,0.00
2,C1-O2-C3-C4 0°; C5-C6-C7-N8 1°; C7-N8-O9-C10 178°; N8-O9-C10-O11 -3°; O9-C10-C12-C13 151°,0.08
3,C1-O2-C3-C4 180°; C5-C6-C7-N8 0°; C7-N8-O9-C10 179°; N8-O9-C10-O11 177°; O9-C10-C12-C13 -173°,0.09
4,C1-O2-C3-C4 -180°; C5-C6-C7-N8 -176°; C7-N8-O9-C10 -167°; N8-O9-C10-O11 6°; O9-C10-C12-C13 -143°,0.15
5,C1-O2-C3-C4 -1°; C5-C6-C7-N8 -1°; C7-N8-O9-C10 -180°; N8-O9-C10-O11 -179°; O9-C10-C12-C13 174°,0.30